**Computed enthalpies of isomers (gas phase, 298.15 K)**

C11H15NO3S (±0.03 eV):

| isomer | ΔH relative to the lowest isomer listed (eV) |
| --- | --- |
| CC(C)(C)O/N=C\[C@H](S)C(=O)c1ccoc1 | 2.597 |
| CN(C)c1cc(S(C)(=O)=O)cc2c1CCO2 | 1.249 |
| CCOc1nc2c(cc1S(C)(=O)=O)CCC2 | 0.558 |
| C[C@H]1CC[C@H]2[C@H]1C[C@@H](O)S[C@]2(C#N)C(=O)O | 0.000 |

C13H16O3 (±0.011 eV):

| isomer | ΔH relative to the lowest isomer listed (eV) |
| --- | --- |
| CC(C)CC(=O)/C=C(/O)Oc1ccccc1 | 0.655 |
| CC(C)CC(=O)/C=C(\O)Oc1ccccc1 | 0.000 |

C3H7N3OS (±0.008 eV):

| isomer | ΔH relative to the lowest isomer listed (eV) |
| --- | --- |
| C[S@](=O)[C@H]1CN=NN1 | 0.068 |
| C[S@](=O)[C@@H]1CN=NN1 | 0.000 |

C10H9NOS (±0.01 eV):

| isomer | ΔH relative to the lowest isomer listed (eV) |
| --- | --- |
| C=C[C@H](O/C=C\C#N)c1cccs1 | 0.022 |
| C=C[C@H](O/C=C/C#N)c1cccs1 | 0.000 |